Interaction energies of N#C/C=C/CN and CN(C)C, H···N (computed, isolated molecules, molecules kept rigid in the shapes that they have in contact, zero with the same shapes far apart, machine-learned potential, ±0.1 kcal/mol):

| distance (Å) | energy (kcal/mol) |
| --- | --- |
| 1.77 | -3.0 |
| 1.97 | -5.7 |
| 2.17 | -6.3 |
| 2.37 | -6.0 |
| 2.57 | -5.3 |
| 2.87 | -4.2 |
| 3.17 | -3.2 |
| 3.67 | -2.1 |
| 4.17 | -1.4 |
| 5.17 | -0.6 |
| 6.17 | -0.3 |
| 8.17 | -0.1 |